**Geometry (calculated, isolated molecules, Å, at the energy minimum)**

37
C15H15N5O2
C -0.8865 -0.4429 0.1715
N -2.1838 3.8873 1.4131
C 0.5980 -4.0347 0.1941
N -1.8509 4.5528 0.3185
H 2.1658 -1.7151 0.4050
H 1.0931 -3.8967 1.1589
H 1.9431 0.6835 -2.0410
C 0.0648 -5.4472 0.0478
H 3.5564 1.2659 -2.5036
H -2.4002 2.3244 -1.9920
C -0.4858 -2.9856 0.0794
N -3.1055 0.6348 0.0188
H 0.7734 4.6505 0.7536
C 1.2722 -1.1175 0.3575
H -2.7964 -1.3605 -0.0516
O 3.2841 1.1324 -0.5153
H -0.4062 -5.5845 -0.9227
C 1.2509 3.6998 0.6994
H -0.3456 1.6110 0.3393
C 2.3493 1.2643 0.5368
C -2.6535 1.9383 0.1216
N -1.9440 3.9864 -0.8740
H 0.8730 -6.1690 0.1474
C -2.3303 -0.3880 0.0404
O -1.6496 -3.2944 -0.0980
H 2.3541 2.4096 -1.8652
H 2.9251 1.0504 1.4369
H -2.8451 2.1396 2.2670
N -0.0666 0.6434 0.3072
C 2.7402 1.3909 -1.8000
C -2.3415 2.7204 -0.9871
C 1.2313 0.2586 0.4223
C -2.5845 2.6199 1.3335
C -0.0586 -1.5740 0.1962
H 1.3564 -3.8187 -0.5627
H -0.6859 -5.6578 0.8058
C 1.7893 2.6222 0.6410
SMILES: C#C[C@H](OC)c1cc(C(=O)CC)c(/C=N\c2cnnnc2)[nH]1